Reaction thermochemistry (computed, gas phase, 298.15 K, ±0.6 kcal/mol)

| reaction | type | heat of reaction (kcal/mol) | ΔG (kcal/mol) | log10 K |
| --- | --- | --- | --- | --- |
| COCC(=O)C=[N+]=[N-] + ClCl -> COC(Cl)C(=O)C=[N+]=[N-] + Cl | chlorination of a saturated carbon | -29.0 | -28.3 | 20.7 |
| COCC(=O)C=[N+]=[N-] + C#N -> COCC(O)(C#N)C=[N+]=[N-] | addition of hydrogen cyanide to the carbonyl group | -2.4 | 8.1 | -6.0 |
| COCC(=O)C=[N+]=[N-] + [H][H] -> COCC(O)C=[N+]=[N-] | hydrogenation of the C=O bond | -9.5 | -1.1 | 0.8 |
| COCC(=O)C=[N+]=[N-] + O -> COCC(=O)CO + N#N | exchange of diazo nitrogen for water | -51.6 | -51.4 | 37.7 |
| COCC(=O)C=[N+]=[N-] + CO -> COCC(O)(C=[N+]=[N-])OC | addition of methanol to the carbonyl group | -3.2 | 9.3 | -6.8 |
| COCC(=O)C=[N+]=[N-] + O -> COCC(O)(O)C=[N+]=[N-] | hydration of the carbonyl group | 0.9 | 12.1 | -8.8 |
| COCC(=O)C=[N+]=[N-] + C -> CCOC + [N-]=[N+]=CC=O | exchange of groups with methane | 6.5 | 4.3 | -3.2 |
| COCC(=O)C=[N+]=[N-] + ClCl -> [N-]=[N+]=CC(=O)COCCl + Cl | chlorination of a saturated carbon | -31.0 | -30.2 | 22.2 |
| N#CCCC(=O)C=[N+]=[N-] + C#N -> N#CCCC(O)(C#N)C=[N+]=[N-] | addition of hydrogen cyanide to the carbonyl group | 0.4 | 11.2 | -8.2 |
| N#CCCC(=O)C=[N+]=[N-] + ClCl -> N#CCC(Cl)C(=O)C=[N+]=[N-] + Cl | chlorination of a saturated carbon | -25.0 | -24.1 | 17.6 |
| N#CCCC(=O)C=[N+]=[N-] + C -> C#N + CCCC(=O)C=[N+]=[N-] | exchange of groups with methane | 9.6 | 9.1 | -6.7 |
| N#CCCC(=O)C=[N+]=[N-] + O -> N#CCCC(O)(O)C=[N+]=[N-] | hydration of the carbonyl group | 3.1 | 14.9 | -11.0 |
| N#CCCC(=O)C=[N+]=[N-] + C -> CC#N + CCC(=O)C=[N+]=[N-] | exchange of groups with methane | 0.8 | -0.7 | 0.5 |
| N#CCCC(=O)C=[N+]=[N-] + [H][H] -> N#CCCC(O)C=[N+]=[N-] | hydrogenation of the C=O bond | -7.1 | 1.4 | -1.0 |
| N#CCCC(=O)C=[N+]=[N-] + CN -> CN=C(C=[N+]=[N-])CCC#N + O | imine formation with methylamine | 0.3 | 1.4 | -1.0 |
| N#CCCC(=O)C=[N+]=[N-] + O -> [N-]=[N+]=CC(=O)CCC(N)=O | addition of water to the C≡N bond | -18.4 | -6.8 | 5.0 |
| [N-]=[N+]=CC(=O)CC=O + O -> [N-]=[N+]=CC(=O)CC(O)O | hydration of the carbonyl group | -9.6 | 2.8 | -2.1 |
| [N-]=[N+]=CC(=O)CC=O + CO -> COC(O)(C=[N+]=[N-])CC=O | addition of methanol to the carbonyl group | -2.4 | 10.5 | -7.7 |
| [N-]=[N+]=CC(=O)CC=O + C -> C=[N+]=[N-] + CC(=O)CC=O | exchange of groups with methane | 11.2 | 9.3 | -6.8 |
| [N-]=[N+]=CC(=O)CC=O + O -> O=CCC(=O)CO + N#N | exchange of diazo nitrogen for water | -49.7 | -48.9 | 35.9 |
| [N-]=[N+]=CC(=O)CC=O + [H][H] -> [N-]=[N+]=CC(O)CC=O | hydrogenation of the C=O bond | -7.9 | 1.2 | -0.9 |
| [N-]=[N+]=CC(=O)CC=O + OO -> [N-]=[N+]=CC(=O)CC(=O)O + O | oxidation of the C(=O)-H group with hydrogen peroxide | -88.2 | -86.6 | 63.5 |
| [N-]=[N+]=CC(=O)CC=O + NO -> [N-]=[N+]=CC(CC=O)=NO + O | oxime formation | -7.4 | -5.9 | 4.3 |
| [N-]=[N+]=CC(=O)CC=O + C -> C=O + CCC(=O)C=[N+]=[N-] | exchange of groups with methane | 8.6 | 7.4 | -5.4 |
| [N-]=[N+]=CC(=O)CCO + [H][H] -> [N-]=[N+]=CC(O)CCO | hydrogenation of the C=O bond | -4.7 | 3.5 | -2.6 |
| [N-]=[N+]=CC(=O)CCO -> C=CC(=O)C=[N+]=[N-] + O | loss of water | 9.5 | -2.1 | 1.5 |
| [N-]=[N+]=CC(=O)CCO + O -> O=C(CO)CCO + N#N | exchange of diazo nitrogen for water | -50.7 | -50.3 | 36.9 |
| [N-]=[N+]=CC(=O)CCO + C -> CC=[N+]=[N-] + O=CCCO | exchange of groups with methane | 17.8 | 14.7 | -10.8 |
| [N-]=[N+]=CC(=O)CCO + O -> [N-]=[N+]=CC(O)(O)CCO | hydration of the carbonyl group | 2.9 | 14.2 | -10.4 |
| [N-]=[N+]=CC(=O)CCO + CO -> COC(O)(C=[N+]=[N-])CCO | addition of methanol to the carbonyl group | -1.5 | 11.2 | -8.2 |
| [N-]=[N+]=CC(=O)CCO + NO -> [N-]=[N+]=CC(CCO)=NO + O | oxime formation | -4.5 | -3.3 | 2.4 |
| [N-]=[N+]=CC(=O)CCO -> [N-]=[N+]=CC(=O)CC=O + [H][H] | loss of hydrogen from the alcohol | 19.8 | 10.3 | -7.6 |